## Conformers (computed, isolated molecules, atoms numbered as in the SMILES, hydrogens last, machine-learned potential, ±0.4 kJ/mol)

### CCCNC1CCSCC1

conformer: shape | relative energy (kJ/mol)
- 1: C1-C2-C3-N4 -179°; C2-C3-N4-C5 -174°; C3-N4-C5-C6 162°; N4 on C5 equatorial | 0.00
- 2: C1-C2-C3-N4 62°; C2-C3-N4-C5 171°; C3-N4-C5-C6 70°; N4 on C5 axial | 1.00
- 3: C1-C2-C3-N4 -64°; C2-C3-N4-C5 177°; C3-N4-C5-C6 76°; N4 on C5 equatorial | 1.10
- 4: C1-C2-C3-N4 -66°; C2-C3-N4-C5 171°; C3-N4-C5-C6 70°; N4 on C5 axial | 1.88
- 5: C1-C2-C3-N4 57°; C2-C3-N4-C5 53°; C3-N4-C5-C6 63°; N4 on C5 axial | 3.04

### CCCNCn1nnc(F)c1[C@H](O)c1ccccc1F

- 1: C1-C2-C3-N4 -63°; C2-C3-N4-C5 -178°; C3-N4-C5-N6 171°; N4-C5-N6-N7 115°; C9-C11-C12-O13 -108°; hydrogen bond O13-H···N4 1.94 Å | 0.00
- 2: C1-C2-C3-N4 -180°; C2-C3-N4-C5 179°; C3-N4-C5-N6 55°; N4-C5-N6-N7 -95°; C9-C11-C12-O13 -114° | 3.32
- 3: C1-C2-C3-N4 63°; C2-C3-N4-C5 170°; C3-N4-C5-N6 57°; N4-C5-N6-N7 -90°; C9-C11-C12-O13 -115° | 3.86
- 4: C1-C2-C3-N4 -68°; C2-C3-N4-C5 -179°; C3-N4-C5-N6 -60°; N4-C5-N6-N7 106°; C9-C11-C12-O13 -107° | 5.68
- 5: C1-C2-C3-N4 65°; C2-C3-N4-C5 -176°; C3-N4-C5-N6 -56°; N4-C5-N6-N7 99°; C9-C11-C12-O13 -159°; hydrogen bond N4-H···O13 2.25 Å | 15.61